# Geometry and vibrations (computed, gas phase, Å, at the energy minimum)

## OB(O)c1cc(OC(F)(F)F)c2[nH]cc(/C=C\c3ncco3)c2c1, C14H10BF3N2O4

34
OB(O)c1cc(OC(F)(F)F)c2[nH]cc(/C=C\c3ncco3)c2c1 C14H10BF3N2O4
C -0.051 -1.135 0.286
O 0.208 1.078 -4.614
O 0.622 -3.387 2.521
C -0.647 2.432 0.057
C 0.558 -3.633 0.083
F -1.140 5.207 2.073
N -0.565 0.545 1.694
C -0.308 -0.799 1.598
C -0.907 4.631 0.909
H -0.647 3.773 -1.590
H 0.719 -4.397 -0.663
F -1.816 5.070 0.038
C -0.505 2.750 -1.274
C 0.239 -2.399 -0.361
C -0.184 1.750 -2.227
H -0.335 -1.421 2.471
C -0.017 0.431 -1.818
C 1.212 -5.436 3.051
H 0.230 -0.319 -2.556
C -0.164 0.097 -0.467
H 0.863 -3.806 4.549
O -0.973 3.300 1.099
B -0.005 2.100 -3.739
H -0.777 1.041 2.539
H 1.489 -6.335 3.571
F 0.286 5.028 0.471
N 1.112 -5.386 1.673
C 0.915 -4.223 3.562
H 0.316 1.399 -5.511
H -0.167 4.054 -3.596
C 0.763 -4.159 1.410
O -0.041 3.368 -4.250
H 0.195 -2.327 -1.441
C -0.478 1.109 0.452

Frequencies (harmonic, cm-1): 7, 10, 21, 38, 60, 64, 85, 90, 109, 116, 183, 197, 207, 222, 252, 271, 298, 319, 327, 417, 437, 450, 478, 495, 498, 525, 528, 539, 564, 584, 603, 619, 625, 634, 646, 649, 695, 702, 724, 747, 749, 773, 797, 811, 843, 854, 855, 881, 882, 923, 924, 929, 946, 998, 1000, 1024, 1035, 1107, 1110, 1130, 1145, 1164, 1176, 1215, 1216, 1248, 1268, 1289, 1300, 1307, 1328, 1356, 1364, 1395, 1405, 1419, 1440, 1463, 1472, 1520, 1545, 1568, 1596, 1636, 1680, 1688, 3155, 3196, 3203, 3203, 3273, 3304, 3314, 3684, 3862, 3902
Zero-point energy: 621 kJ/mol
Entropy at 298.15 K (vibrations below 60 cm^-1 counted as 60): 626.0 J/(mol K)
Rotational constants (GHz): 0.364, 0.113, 0.088

## OB(O)c1cc2[nH]cnc2cn1, C6H6BN3O2

18
OB(O)c1cc2[nH]cnc2cn1 C6H6BN3O2
O 3.132 -1.182 -0.904
C 0.263 -0.903 -0.060
H 4.049 -1.130 -1.180
C -0.590 1.744 0.146
N 0.656 1.485 -0.219
H -0.892 2.781 0.217
H 0.649 -1.908 -0.157
C -1.486 0.712 0.428
O 3.297 1.176 -1.003
N -2.815 0.755 0.820
H 2.720 1.936 -0.847
C -3.151 -0.498 0.943
H -2.186 -2.375 0.686
N -2.134 -1.374 0.657
C -1.042 -0.612 0.320
C 1.078 0.190 -0.321
B 2.577 0.053 -0.764
H -4.125 -0.850 1.238

Frequencies (harmonic, cm-1): 76, 95, 132, 243, 281, 295, 360, 416, 467, 480, 524, 537, 611, 618, 654, 714, 732, 741, 798, 808, 884, 891, 930, 950, 951, 1020, 1067, 1097, 1116, 1205, 1258, 1290, 1308, 1333, 1370, 1417, 1460, 1481, 1507, 1538, 1609, 1663, 3185, 3201, 3254, 3677, 3744, 3862
Zero-point energy: 346 kJ/mol
Entropy at 298.15 K (vibrations below 60 cm^-1 counted as 60): 398.2 J/(mol K)
Rotational constants (GHz): 2.674, 0.573, 0.472

## OB(O)c1cc2c(nc1Oc1cccc3c1NCC3)CCC2, C16H17BN2O3

39
OB(O)c1cc2c(nc1Oc1cccc3c1NCC3)CCC2 C16H17BN2O3
H 1.824 2.591 -3.484
C -0.525 0.871 3.068
C 2.896 -0.640 -1.212
N -2.078 -1.216 0.387
O 2.809 -2.032 2.348
C 1.115 -0.363 0.334
C -4.134 -0.366 1.198
C -2.931 1.078 3.043
C 2.388 -0.896 0.063
O 0.614 -0.603 1.585
N 0.370 0.336 -0.504
H -0.526 0.676 -3.285
H 1.931 -1.673 2.511
H -1.386 -1.176 -0.348
H -3.842 1.493 3.452
H -4.577 -1.190 1.761
H -3.414 -0.101 -0.826
C 0.220 1.320 -2.810
H -4.917 0.356 0.977
C -3.442 -0.890 -0.068
C 0.905 0.562 -1.708
H -3.928 -1.768 -0.487
H 4.897 -2.654 1.377
H 3.442 0.854 -3.699
C 1.382 1.635 -3.768
O 4.457 -2.157 0.684
H -0.298 2.204 -2.443
H -1.636 2.092 4.432
H 3.874 -1.028 -1.470
B 3.229 -1.726 1.094
C -1.802 -0.332 1.431
H 2.243 -0.326 -4.210
C 2.150 0.107 -2.113
C -0.577 -0.002 1.989
C 2.420 0.516 -3.536
H 1.068 1.708 -4.806
C -2.972 0.215 1.963
C -1.693 1.412 3.595
H 0.441 1.117 3.487

Frequencies (harmonic, cm-1): 19, 34, 52, 63, 80, 119, 135, 146, 165, 181, 219, 242, 248, 281, 300, 319, 334, 352, 428, 445, 488, 497, 517, 536, 554, 565, 582, 599, 606, 625, 644, 677, 696, 702, 717, 729, 761, 770, 792, 801, 844, 875, 877, 896, 906, 912, 926, 961, 963, 969, 994, 1018, 1024, 1056, 1065, 1066, 1078, 1091, 1106, 1147, 1164, 1171, 1193, 1214, 1217, 1228, 1237, 1244, 1270, 1278, 1291, 1303, 1311, 1319, 1340, 1345, 1349, 1364, 1379, 1408, 1452, 1463, 1481, 1486, 1487, 1496, 1504, 1510, 1520, 1528, 1614, 1642, 1649, 1669, 3004, 3028, 3032, 3040, 3059, 3096, 3108, 3109, 3115, 3121, 3183, 3186, 3194, 3210, 3562, 3788, 3860
Zero-point energy: 829 kJ/mol
Entropy at 298.15 K (vibrations below 60 cm^-1 counted as 60): 574.9 J/(mol K)
Rotational constants (GHz): 0.388, 0.215, 0.159